Reaction enthalpies from bond strengths, calculated (isolated molecules, 298.15 K, bond dissociation enthalpies in kJ/mol, ±2 kJ/mol)

N#CCC(Cl)CCS + CCl -> CCS + N#CCC(Cl)CCl; broken C-C in N#CCC(Cl)CCS 353.2, C-Cl in CCl 349.7; formed C-C in CCS 350.0, C-Cl in N#CCC(Cl)CCl 350.2; ΔH 702.9 - 700.2 = 2.7 kJ/mol

CC(C)CCCCO + Cl -> CC(C)C(Cl)CCCO + [H][H]; broken C-H in CC(C)CCCCO 414.6, Cl-H in Cl 431.1; formed C-Cl in CC(C)C(Cl)CCCO 360.0, H-H in [H][H] 435.4; ΔH 845.7 - 795.4 = 50.3 kJ/mol

CC#CC(=O)C(=O)CC + Br -> CC#CBr + CCC(=O)C=O; broken C-C in CC#CC(=O)C(=O)CC 479.5, Br-H in Br 364.7; formed C-Br in CC#CBr 399.8, C-H in CCC(=O)C=O 370.0; ΔH 844.2 - 769.8 = 74.4 kJ/mol

NCC(=O)NCC1CO1 + Cl -> ClCC1CO1 + NCC(N)=O; broken C-N in NCC(=O)NCC1CO1 400.7, Cl-H in Cl 431.1; formed C-Cl in ClCC1CO1 340.8, N-H in NCC(N)=O 474.5; ΔH 831.8 - 815.3 = 16.5 kJ/mol

COC(=O)CNS(=O)(=O)c1cccc(C(=O)O)c1 + CCl -> COC(=O)CNS(=O)(=O)c1cccc(C)c1 + O=C(O)Cl; broken C-C in COC(=O)CNS(=O)(=O)c1cccc(C(=O)O)c1 441.0, C-Cl in CCl 349.7; formed C-C in COC(=O)CNS(=O)(=O)c1cccc(C)c1 436.2, C-Cl in O=C(O)Cl 352.0; ΔH 790.7 - 788.2 = 2.5 kJ/mol